Bond strengths, computed (gas phase, 298.15 K, machine-learned potential, ±2 kJ/mol)

**C=CCC(=O)C=CCC(=O)O**

bond: radicals formed | bond dissociation enthalpy (kJ/mol)
C-C: allyl radical ([CH2]C=C) + O=[C]C=CCC(=O)O | 287
C-C: [CH2]C=CC(=O)CC=C + O=[C]O | 311
C-H: C=C[CH]C(=O)C=CCC(=O)O + hydrogen atom ([H]) | 333
C-H: C=CCC(=O)C=C[CH]C(=O)O + hydrogen atom ([H]) | 337
C-C: vinyl radical ([CH]=C) + [CH2]C(=O)C=CCC(=O)O | 394
C-C: C=CC[C]=O + [CH]=CCC(=O)O | 403
C-C: [CH]=CC(=O)CC=C + [CH2]C(=O)O | 404
C-H: C=CCC(=O)C=[C]CC(=O)O + hydrogen atom ([H]) | 451
C-H: C=[C]CC(=O)C=CCC(=O)O + hydrogen atom ([H]) | 454
C-O: C=CCC(=O)C=CC[C]=O + hydroxyl radical ([OH]) | 458
C-H: C=CCC(=O)[C]=CCC(=O)O + hydrogen atom ([H]) | 459
O-H: C=CCC(=O)C=CCC([O])=O + hydrogen atom ([H]) | 462
C-H: [CH]=CCC(=O)C=CCC(=O)O + hydrogen atom ([H]) | 466

**ON=CC1(C=Nc2ccccc2)CCCC1**

N-O: hydroxyl radical ([OH]) + [N]=CC1(C=Nc2ccccc2)CCCC1 | 258
C-C: ON=C[C]1CCCC1 + [CH]=Nc1ccccc1 | 304
C-C: [CH]=NO + C(=Nc1ccccc1)[C]1CCCC1 | 327
O-H: [O]N=CC1(C=Nc2ccccc2)CCCC1 + hydrogen atom ([H]) | 357
C-N: [N]=CC1(C=NO)CCCC1 + phenyl radical ([c]1ccccc1) | 382
C-H: ON=CC1(C=Nc2ccccc2)C[CH]CC1 + hydrogen atom ([H]) | 405
C-H: ON=CC1(C=Nc2ccccc2)[CH]CCC1 + hydrogen atom ([H]) | 406
C-H: ON=CC1([C]=Nc2ccccc2)CCCC1 + hydrogen atom ([H]) | 412
C-H: ON=[C]C1(C=Nc2ccccc2)CCCC1 + hydrogen atom ([H]) | 436
C-H: ON=CC1(C=Nc2c[c]ccc2)CCCC1 + hydrogen atom ([H]) | 471
C-H: ON=CC1(C=Nc2cc[c]cc2)CCCC1 + hydrogen atom ([H]) | 474
C-H: ON=CC1(C=Nc2[c]cccc2)CCCC1 + hydrogen atom ([H]) | 478

**C=CC(CC(C=C)P(C)C)C1CO1**

C-P: C=C[CH]CC(C=C)C1CO1 + C[P]C | 244
C-C: C=C[CH]C1CO1 + [CH2]C(C=C)P(C)C | 303
C-P: C=CC(CC(C=C)C1CO1)[P]C + methyl radical ([CH3]) | 308
C-C: [CH2]C(C=C)C1CO1 + C=C[CH]P(C)C | 310
C-C: C=C[CH]CC(C=C)P(C)C + [CH]1CO1 | 342
C-H: C=C[C](CC(C=C)C1CO1)P(C)C + hydrogen atom ([H]) | 347
C-H: C=C[C](CC(C=C)P(C)C)C1CO1 + hydrogen atom ([H]) | 348
C-C: C=CC(C[CH]P(C)C)C1CO1 + vinyl radical ([CH]=C) | 401
C-H: [CH2]P(C)C(C=C)CC(C=C)C1CO1 + hydrogen atom ([H]) | 408
C-C: vinyl radical ([CH]=C) + C=CC(C[CH]C1CO1)P(C)C | 410
C-H: C=CC([CH]C(C=C)P(C)C)C1CO1 + hydrogen atom ([H]) | 410
C-H: C=CC(CC(C=C)P(C)C)[C]1CO1 + hydrogen atom ([H]) | 431
C-H: C=CC(CC(C=C)P(C)C)C1[CH]O1 + hydrogen atom ([H]) | 437
C-H: C=[C]C(CC(C=C)C1CO1)P(C)C + hydrogen atom ([H]) | 447
C-H: C=[C]C(CC(C=C)P(C)C)C1CO1 + hydrogen atom ([H]) | 454
C-H: [CH]=CC(CC(C=C)C1CO1)P(C)C + hydrogen atom ([H]) | 465
C-H: [CH]=CC(CC(C=C)P(C)C)C1CO1 + hydrogen atom ([H]) | 467

**COCC1OC1C**

C-O: methoxy radical (C[O]) + [CH2]C1OC1C | 345
C-O: methyl radical ([CH3]) + CC1OC1C[O] | 352
C-C: [CH2]OC + CC1[CH]O1 | 385
C-H: CO[CH]C1OC1C + hydrogen atom ([H]) | 393
C-H: [CH2]OCC1OC1C + hydrogen atom ([H]) | 403
C-C: COCC1[CH]O1 + methyl radical ([CH3]) | 403
C-H: [CH2]C1OC1COC + hydrogen atom ([H]) | 417
C-H: COCC1O[C]1C + hydrogen atom ([H]) | 426
C-H: COC[C]1OC1C + hydrogen atom ([H]) | 434